# Bonds broken and formed (computed, gas phase, 298.15 K, bond dissociation enthalpies in kJ/mol, ±3 kJ/mol)

CC(C)(C)CC(N)(O)c1ccc(C#N)cc1 + hydrogen ([H][H]) -> neopentane (CC(C)(C)C) + N#Cc1ccc(C(N)O)cc1
Broken: C-C in CC(C)(C)CC(N)(O)c1ccc(C#N)cc1 286.0, H-H in hydrogen ([H][H]) 435.4
Formed: C-H in neopentane (CC(C)(C)C) 428.9, C-H in N#Cc1ccc(C(N)O)cc1 330.8
ΔH = 721.4 - 759.7 = -38.3 kJ/mol